Geometry and vibrations, computed (gas phase, Å, at the energy minimum):

**C[Si](C)(CNO)[C@H]1CCC[C@H]2CN[C@H](B(O)O)NCC[C@@H]21, C13H30BN3O3Si**

51
C[Si](C)(CNO)[C@H]1CCC[C@H]2CN[C@H](B(O)O)NCC[C@@H]21 C13H30BN3O3Si
C 1.1449 1.7713 3.1399
N 0.1007 2.2091 2.1946
H -1.9285 2.2647 0.4533
C 0.5953 2.6436 0.8859
H 0.2018 4.0249 3.4320
Si -0.6041 -2.2490 -1.2123
N 2.2428 0.9542 2.6492
H 1.9034 -1.0828 -0.0547
O 0.9957 4.1786 3.9601
H -1.6737 -0.3469 -2.9149
H -2.5873 -1.9939 0.2579
C -0.2233 -3.1728 -2.8180
H -0.6723 1.0769 -2.8727
O -2.1850 -2.7804 -4.0154
H 0.6130 1.1653 3.8833
H -0.5299 -4.2231 -2.7167
H 0.8659 -3.1709 -2.9338
H -3.0684 -1.8968 -1.4432
H 0.6262 2.0710 -1.1551
C 1.6633 -0.1137 0.3834
C 0.0583 1.7916 -0.2605
H -0.0364 -4.1830 0.1966
C 0.3710 -3.1747 0.0963
H -0.4641 -3.1541 -4.8229
H -1.4812 3.0742 -1.0298
H 0.2988 -2.6964 1.0742
C -2.4067 -2.3988 -0.7401
H -2.5765 0.2930 -0.6333
H 0.3149 3.6851 0.7045
C -0.0858 -0.4393 -1.4177
C 1.9235 -0.2508 1.8934
H -0.5778 1.4721 2.0696
O 2.9174 2.9881 4.5665
C -1.1526 0.3292 -2.2361
H -0.4574 -0.0677 0.6881
H 2.7620 -0.9396 2.0164
N -0.7560 -2.5737 -4.0431
B 1.7222 3.0381 3.9238
C -2.1378 1.0286 -1.3092
H 3.3048 2.1163 4.4513
H 1.0620 -0.7222 2.3747
H 2.9200 1.5093 2.1427
H -2.9641 1.4591 -1.8758
H -2.6849 -3.4541 -0.7241
H 1.4285 -3.2706 -0.1525
C -1.4232 2.1183 -0.5050
H 1.6865 2.6149 0.8822
H -2.5279 -1.9305 -4.3013
H 2.3917 0.5841 -0.0443
H 0.8387 -0.4524 -2.0087
C 0.2514 0.2768 -0.0787

Vibrational wavenumbers, cm⁻¹: 15, 37, 48, 57, 79, 90, 93, 113, 123, 148, 157, 169, 183, 209, 214, 216, 221, 228, 241, 247, 256, 279, 293, 316, 326, 339, 371, 394, 424, 437, 467, 477, 488, 506, 552, 563, 595, 614, 644, 665, 670, 690, 706, 727, 729, 742, 762, 770, 784, 815, 827, 840, 850, 859, 874, 881, 895, 918, 932, 959, 992, 1007, 1027, 1036, 1048, 1062, 1066, 1074, 1079, 1090, 1103, 1112, 1120, 1140, 1158, 1167, 1175, 1192, 1214, 1234, 1236, 1256, 1280, 1287, 1290, 1292, 1296, 1304, 1314, 1322, 1335, 1346, 1357, 1364, 1370, 1373, 1381, 1385, 1391, 1399, 1404, 1415, 1446, 1456, 1462, 1468, 1472, 1479, 1483, 1484, 1486, 1490, 1500, 1508, 1514, 1521, 1523, 2955, 2969, 2992, 3003, 3004, 3013, 3019, 3020, 3024, 3025, 3027, 3030, 3044, 3048, 3062, 3065, 3065, 3080, 3084, 3093, 3101, 3103, 3112, 3132, 3462, 3524, 3548, 3746, 3821, 3829
Zero-point energy: 1177.8 kJ/mol
Entropy at 298.15 K (vibrations below 60 cm^-1 counted as 60): 671.7 J/(mol K)
Rotational constants (GHz): 0.628, 0.135, 0.121

**C[Si](C)(CNO)[C@H]1CCC[C@H]2CN[C@@H](B(O)O)NCC[C@@H]21, C13H30BN3O3Si**

51
C[Si](C)(CNO)[C@H]1CCC[C@H]2CN[C@@H](B(O)O)NCC[C@@H]21 C13H30BN3O3Si
H 0.5614 2.5295 0.3421
C -0.6126 -2.2469 -2.1339
H -1.1987 1.7661 -3.4461
C -0.4320 0.0188 1.6535
H 2.9282 -1.9899 3.3891
O 3.9792 0.2402 1.0867
H 0.1565 -0.2826 -2.5089
H 0.8442 -0.1838 -0.0537
N 1.4121 -0.6231 3.2595
H -0.3017 -2.6159 -3.1134
H -1.9488 3.2432 -2.8512
Si -1.3974 1.7252 -0.9712
H 0.9959 2.2644 -1.3436
H 0.4751 -3.7394 -1.0158
H -3.8065 1.2611 -4.8346
H 1.6778 -0.2898 4.1747
H -2.9946 3.4303 -0.1642
C -0.7855 -0.7351 -2.1738
H -1.0447 0.9116 1.5236
N 2.2124 -1.8538 1.3727
H 1.1392 -3.6721 1.2284
C -2.7502 2.4090 0.1371
H -1.0018 -2.5065 0.5464
H -1.5792 -2.7089 -1.9108
C -0.1283 -0.5746 0.2682
C 0.2099 2.6373 -0.6843
C 0.7676 0.4547 2.5065
C -0.0072 -2.1085 0.3031
H 2.9708 -2.4438 1.0602
H -2.4700 2.4381 1.1895
H -1.5463 -0.4694 -2.9083
H 0.3986 1.1687 3.2444
C 0.3896 -2.6509 -1.0658
H 1.3817 -2.2638 -1.3250
N -3.2239 1.5556 -3.0495
B 3.7463 -0.1764 2.3594
C -1.1618 -0.1494 -0.8018
C 2.5977 -1.2432 2.6538
O -3.6546 2.0651 -4.3338
H -3.9139 1.9504 -2.4196
H 0.0865 3.7028 -0.8846
O 4.4480 0.3483 3.4004
C -1.9330 2.1510 -2.7364
H -1.0413 -0.6748 2.2398
H 5.0737 1.0165 3.1122
H 0.4974 -2.4934 2.3662
H -3.6610 1.8114 0.0606
H 1.4772 1.0001 1.8698
H -2.1375 -0.5697 -0.5174
C 0.9521 -2.6063 1.3843
H 3.3533 -0.2277 0.5158

Vibrational wavenumbers, cm⁻¹: 22, 26, 43, 55, 67, 98, 104, 110, 124, 138, 144, 155, 164, 175, 192, 208, 218, 227, 245, 260, 271, 290, 298, 306, 323, 326, 374, 386, 391, 408, 415, 448, 480, 504, 509, 526, 577, 619, 646, 672, 689, 704, 709, 733, 738, 753, 772, 779, 800, 818, 848, 848, 854, 863, 871, 885, 886, 902, 931, 939, 969, 1005, 1017, 1022, 1024, 1041, 1068, 1078, 1084, 1090, 1096, 1108, 1123, 1139, 1151, 1166, 1176, 1198, 1227, 1241, 1259, 1262, 1269, 1277, 1288, 1289, 1295, 1300, 1315, 1326, 1334, 1346, 1366, 1367, 1376, 1380, 1383, 1388, 1392, 1404, 1410, 1415, 1448, 1459, 1461, 1463, 1469, 1471, 1479, 1486, 1489, 1490, 1492, 1498, 1502, 1504, 1509, 2960, 2970, 2975, 2980, 2980, 2990, 3002, 3009, 3016, 3021, 3024, 3027, 3034, 3054, 3066, 3067, 3074, 3082, 3089, 3097, 3106, 3108, 3116, 3118, 3482, 3543, 3561, 3708, 3835, 3853
Zero-point energy: 1175.3 kJ/mol
Entropy at 298.15 K (vibrations below 60 cm^-1 counted as 60): 678.8 J/(mol K)
Rotational constants (GHz): 0.487, 0.153, 0.136

**CC(=O)Nc1ccc2cccc(S)c2c1, C12H11NOS**

26
CC(=O)Nc1ccc2cccc(S)c2c1 C12H11NOS
S 1.8204 3.0228 0.1337
C -1.2152 0.6543 1.5474
C 0.3534 0.2678 -0.2972
N 0.1775 -1.8183 -1.5676
H -2.5644 1.1319 3.1607
H 2.0635 -3.6663 -2.8009
H 0.4417 4.0659 2.3148
H 0.5286 -3.3307 -3.6126
O 2.0948 -0.8166 -2.2960
H -1.5285 3.3291 3.6209
C -1.7205 1.4792 2.5793
H -2.6307 -0.9426 1.8655
C -1.1457 2.6956 2.8340
H 2.0270 -2.5529 -4.1683
H 1.1593 0.5989 -0.9264
C 1.4757 -2.8959 -3.2992
C -0.0310 3.1214 2.0839
C -1.3184 -1.3921 0.2554
H -1.7710 -2.3555 0.0550
C 0.4798 2.3465 1.0678
C -0.2320 -0.9531 -0.5402
C -1.7964 -0.6059 1.2647
H 2.5394 1.9004 0.0142
C 1.2968 -1.7303 -2.3561
C -0.1162 1.0857 0.7584
H -0.3878 -2.6393 -1.6914

Vibrational wavenumbers, cm⁻¹: 28, 42, 59, 102, 110, 160, 194, 210, 258, 301, 330, 336, 401, 420, 456, 505, 518, 522, 526, 547, 613, 638, 667, 686, 760, 765, 785, 834, 844, 910, 914, 939, 942, 966, 969, 985, 1009, 1033, 1057, 1084, 1165, 1171, 1196, 1229, 1260, 1268, 1284, 1355, 1395, 1405, 1415, 1466, 1479, 1489, 1498, 1531, 1578, 1619, 1640, 1676, 1761, 2696, 3053, 3128, 3165, 3168, 3178, 3189, 3190, 3207, 3271, 3640
Zero-point energy: 527.5 kJ/mol
Entropy at 298.15 K (vibrations below 60 cm^-1 counted as 60): 488.7 J/(mol K)
Rotational constants (GHz): 0.923, 0.361, 0.260

**CC(=O)/C=C/C(C)(C)C, C8H14O**

23
CC(=O)/C=C/C(C)(C)C C8H14O
H 2.8229 -2.5927 -2.1120
C 0.2780 -0.1761 -0.1171
C -0.0531 2.1655 0.5495
H 0.9715 2.2130 0.9203
H -0.0578 2.5003 -0.4877
C 2.3041 -1.8904 -1.4680
C -0.0803 -0.9614 -1.1390
H -2.4871 -0.2751 0.2542
C -2.0549 0.7223 0.1720
H -2.1204 1.0399 -0.8688
H -0.9571 -0.7015 2.2536
H 2.4059 -2.2026 -0.4290
O 0.4320 -2.5408 -2.7799
H 2.7557 -0.9033 -1.5620
H 0.4519 0.3319 2.5186
H -0.6580 2.8573 1.1368
H -2.6606 1.4023 0.7708
C 0.8494 -1.8506 -1.8682
C -0.6148 0.7449 0.6679
H -1.0993 -0.9950 -1.5012
H -1.1738 0.9830 2.7461
C -0.5695 0.3103 2.1364
H 1.3155 -0.1813 0.2068

Vibrational wavenumbers, cm⁻¹: 45, 100, 136, 148, 156, 234, 256, 285, 305, 309, 341, 381, 422, 466, 515, 573, 587, 779, 832, 858, 948, 949, 961, 964, 1013, 1015, 1048, 1050, 1062, 1217, 1245, 1285, 1301, 1319, 1340, 1397, 1398, 1404, 1429, 1479, 1487, 1488, 1492, 1494, 1511, 1511, 1526, 1688, 1734, 3026, 3028, 3034, 3049, 3103, 3106, 3111, 3111, 3114, 3115, 3120, 3133, 3166, 3190
Zero-point energy: 531.7 kJ/mol
Entropy at 298.15 K (vibrations below 60 cm^-1 counted as 60): 423.2 J/(mol K)
Rotational constants (GHz): 3.062, 0.787, 0.728